Calculated effects of one substituent (gas phase, 298.15 K, from a machine-learned potential, ±2 kJ/mol)

Bond dissociation enthalpy

substituent	molecule	product	bond dissociation enthalpy (kJ/mol)
vinyl	C=CCOC(C=C)C=C	C=CC[O] + C=C[CH]C=C	260
propynyl	C=CCOC(C#CC)C=C	C=CC[O] + C=C[CH]C#CC	263
4-nitrophenyl	C=CCOC(C=C)c1ccc([N+](=O)[O-])cc1	C=CC[O] + C=C[CH]c1ccc([N+](=O)[O-])cc1	270
4-cyanophenyl	C=CCOC(C=C)c1ccc(C#N)cc1	C=CC[O] + C=C[CH]c1ccc(C#N)cc1	271
4-pyridyl	C=CCOC(C=C)c1ccncc1	C=CC[O] + C=C[CH]c1ccncc1	272
carboxy	C=CCOC(C=C)C(=O)O	C=CC[O] + C=C[CH]C(=O)O	275
methoxycarbonyl	C=CCOC(C=C)C(=O)OC	C=CC[O] + C=C[CH]C(=O)OC	275
acetyl	C=CCOC(C=C)C(C)=O	C=CC[O] + C=C[CH]C(C)=O	278
trimethylsilyl	C=CCOC(C=C)[Si](C)(C)C	C=CC[O] + C=C[CH][Si](C)(C)C	289
mercapto	C=CCOC(S)C=C	C=CC[O] + C=C[CH]S	294
2-oxopropyl	C=CCOC(C=C)CC(C)=O	C=CC[O] + C=C[CH]CC(C)=O	306
tert-butyl	C=CCOC(C=C)C(C)(C)C	C=CC[O] + C=C[CH]C(C)(C)C	307
ethyl	C=CCOC(C=C)CC	C=CC[O] + C=C[CH]CC	308
propargyl	C#CCC(C=C)OCC=C	C#CC[CH]C=C + C=CC[O]	309
chloro	C=CCOC(Cl)C=C	C=CC[O] + C=C[CH]Cl	310
methoxy	C=CCOC(C=C)OC	C=CC[O] + C=C[CH]OC	312
hydroxy	C=CCOC(O)C=C	C=CC[O] + C=C[CH]O	312
acetoxy	C=CCOC(C=C)OC(C)=O	C=CC[O] + C=C[CH]OC(C)=O	314
trifluoromethoxy	C=CCOC(C=C)OC(F)(F)F	C=CC[O] + C=C[CH]OC(F)(F)F	320
fluoro	C=CCOC(F)C=C	C=CC[O] + C=C[CH]F	332

Deprotonation enthalpy

substituent	molecule	product	deprotonation enthalpy (kJ/mol)
nitro	CC(=O)CC(O)C[N+](=O)[O-]	CC(=O)CC(O)[CH-][N+](=O)[O-]	1431
azidocarbonyl	CC(=O)CC(O)CC(=O)N=[N+]=[N-]	CC(=O)CC(O)[CH-]C(=O)N=[N+]=[N-]	1441
formyl	CC(=O)CC(O)CC=O	CC(=O)CC(O)[CH-]C=O	1455
acetyl	CC(=O)CC(O)CC(C)=O	CC(=O)[CH-]C(O)CC(C)=O	1464
carboxy	CC(=O)CC(O)CC(=O)O	CC(=O)CC(O)[CH-]C(=O)O	1485
methylsulfonyl	CC(=O)CC(O)CS(C)(=O)=O	CC(=O)CC(O)[CH-]S(C)(=O)=O	1494
methoxycarbonyl	COC(=O)CC(O)CC(C)=O	COC(=O)[CH-]C(O)CC(C)=O	1498
carbamoyl	CC(=O)CC(O)CC(N)=O	CC(=O)CC(O)[CH-]C(N)=O	1509
cyano	CC(=O)CC(O)CC#N	CC(=O)CC(O)[CH-]C#N	1510

Proton affinity

substituent	molecule	product	proton affinity (kJ/mol)
cyano	N#CCC(=O)Nc1cccc(C(=O)O)c1	N#CCC(=[OH+])Nc1cccc(C(=O)O)c1	833
nitro	O=C(C[N+](=O)[O-])Nc1cccc(C(=O)O)c1	O=C(O)c1cccc(NC(=[OH+])C[N+](=O)[O-])c1	839
trifluoromethyl	O=C(CC(F)(F)F)Nc1cccc(C(=O)O)c1	O=C(O)c1cccc(NC(=[OH+])CC(F)(F)F)c1	847
chloro	O=C(CCl)Nc1cccc(C(=O)O)c1	O=C(O)c1cccc(NC(=[OH+])CCl)c1	850
methylsulfonyl	CS(=O)(=O)CC(=O)Nc1cccc(C(=O)O)c1	CS(=O)(=O)CC(=[OH+])Nc1cccc(C(=O)O)c1	866
ethynyl	C#CCC(=O)Nc1cccc(C(=O)O)c1	C#CCC(=[OH+])Nc1cccc(C(=O)O)c1	869
mercapto	O=C(CS)Nc1cccc(C(=O)O)c1	O=C(O)c1cccc(NC(=[OH+])CS)c1	875
formyl	O=CCC(=O)Nc1cccc(C(=O)O)c1	O=CCC(=[OH+])Nc1cccc(C(=O)O)c1	880
methoxy	COCC(=O)Nc1cccc(C(=O)O)c1	COCC(=[OH+])Nc1cccc(C(=O)O)c1	882
methyl	CCC(=O)Nc1cccc(C(=O)O)c1	CCC(=[OH+])Nc1cccc(C(=O)O)c1	883
H	CC(=O)Nc1cccc(C(=O)O)c1	CC(=[OH+])Nc1cccc(C(=O)O)c1	885
carboxy	O=C(O)CC(=O)Nc1cccc(C(=O)O)c1	O=C(O)CC(=[OH+])Nc1cccc(C(=O)O)c1	887
ethyl	CCCC(=O)Nc1cccc(C(=O)O)c1	CCCC(=[OH+])Nc1cccc(C(=O)O)c1	887
vinyl	C=CCC(=O)Nc1cccc(C(=O)O)c1	C=CCC(=[OH+])Nc1cccc(C(=O)O)c1	888
isopropyl	CC(C)CC(=O)Nc1cccc(C(=O)O)c1	CC(C)CC(=[OH+])Nc1cccc(C(=O)O)c1	890
acetoxy	CC(=O)OCC(=O)Nc1cccc(C(=O)O)c1	CC(=O)OCC(=[OH+])Nc1cccc(C(=O)O)c1	891
tert-butyl	CC(C)(C)CC(=O)Nc1cccc(C(=O)O)c1	CC(C)(C)CC(=[OH+])Nc1cccc(C(=O)O)c1	895
cyclopropyl	O=C(CC1CC1)Nc1cccc(C(=O)O)c1	O=C(O)c1cccc(NC(=[OH+])CC2CC2)c1	898
hydroxymethyl	O=C(CCO)Nc1cccc(C(=O)O)c1	O=C(O)c1cccc(NC(=[OH+])CCO)c1	914
acetamido	CC(=O)NCC(=O)Nc1cccc(C(=O)O)c1	CC(=O)NCC(=[OH+])Nc1cccc(C(=O)O)c1	919